Conformers (computed, isolated molecules, atoms numbered as in the SMILES, hydrogens last, machine-learned potential, ±0.4 kJ/mol)

**C[C@@H]1CN[C@@H](C#Cc2ccccc2)[C@@H](C=O)[C@@H]1NC=O**

conformer,shape,relative energy (kJ/mol)
1,C5-C14-C15-O16 -96°; C14-C17-N18-C19 110°; C17-N18-C19-O20 0°; C1 on C2 axial; C6 on C5 axial; C15 on C14 equatorial; N18 on C17 equatorial,0.00
2,C5-C14-C15-O16 -117°; C14-C17-N18-C19 150°; C17-N18-C19-O20 0°; C1 on C2 axial; C6 on C5 axial; C15 on C14 equatorial; N18 on C17 equatorial,0.74
3,C5-C14-C15-O16 138°; C14-C17-N18-C19 73°; C17-N18-C19-O20 -4°; C1 on C2 equatorial; C6 on C5 equatorial; C15 on C14 axial; N18 on C17 axial,2.70
4,C5-C14-C15-O16 143°; C14-C17-N18-C19 126°; C17-N18-C19-O20 -4°; C1 on C2 equatorial; C6 on C5 equatorial; C15 on C14 axial; N18 on C17 axial,6.42
5,C5-C14-C15-O16 120°; C14-C17-N18-C19 74°; C17-N18-C19-O20 -4°; C1 on C2 equatorial; C6 on C5 equatorial; C15 on C14 axial; N18 on C17 axial,8.36

**C[C@@H]1CN[C@H](C#Cc2ccccc2)[C@@H](C=O)[C@@H]1NC=O**

conformer,shape,relative energy (kJ/mol)
1,C5-C14-C15-O16 -153°; C14-C17-N18-C19 159°; C17-N18-C19-O20 6°; C1 on C2 axial; C6 on C5 equatorial; C15 on C14 equatorial; N18 on C17 equatorial,0.00
2,C5-C14-C15-O16 -141°; C14-C17-N18-C19 97°; C17-N18-C19-O20 8°; C1 on C2 axial; C6 on C5 equatorial; C15 on C14 equatorial; N18 on C17 equatorial,3.51
3,C5-C14-C15-O16 74°; C14-C17-N18-C19 152°; C17-N18-C19-O20 -4°; C1 on C2 axial; C6 on C5 equatorial; C15 on C14 equatorial; N18 on C17 equatorial,8.37
4,C5-C14-C15-O16 98°; C14-C17-N18-C19 -36°; C17-N18-C19-O20 -7°; C1 on C2 axial; C6 on C5 equatorial; C15 on C14 equatorial; N18 on C17 equatorial,8.66
5,C5-C14-C15-O16 9°; C14-C17-N18-C19 98°; C17-N18-C19-O20 -4°; C1 on C2 axial; C6 on C5 equatorial; C15 on C14 equatorial; N18 on C17 equatorial,9.56

**C[C@@H]1CN[C@H](C#Cc2ccccc2)[C@H](C=O)[C@@H]1NC=O**

conformer,shape,relative energy (kJ/mol)
1,C5-C14-C15-O16 13°; C14-C17-N18-C19 133°; C17-N18-C19-O20 1°; C1 on C2 equatorial; C6 on C5 axial; C15 on C14 equatorial; N18 on C17 axial,0.00
2,C5-C14-C15-O16 12°; C14-C17-N18-C19 133°; C17-N18-C19-O20 1°; C1 on C2 equatorial; C6 on C5 axial; C15 on C14 equatorial; N18 on C17 axial,0.05
3,C5-C14-C15-O16 179°; C14-C17-N18-C19 151°; C17-N18-C19-O20 0°; C1 on C2 axial; C6 on C5 equatorial; C15 on C14 axial; N18 on C17 equatorial; hydrogen bond N18-H···O16 2.10 Å,4.49
4,C5-C14-C15-O16 16°; C14-C17-N18-C19 136°; C17-N18-C19-O20 175°; C1 on C2 equatorial; C6 on C5 axial; C15 on C14 equatorial; N18 on C17 axial,12.25

**COC(=O)c1cccc(C(=O)CO)c1**

conformer,shape,relative energy (kJ/mol)
1,C1-O2-C3-O4 0°; O2-C3-C5-C6 0°; C8-C9-C10-O11 0°; C9-C10-C12-O13 -180°; C10-C12-O13-H23 0°; hydrogen bond O13-H···O11 1.99 Å,0.00
2,C1-O2-C3-O4 0°; O2-C3-C5-C6 180°; C8-C9-C10-O11 0°; C9-C10-C12-O13 180°; C10-C12-O13-H23 0°; hydrogen bond O13-H···O11 1.99 Å,0.26
3,C1-O2-C3-O4 0°; O2-C3-C5-C6 -180°; C8-C9-C10-O11 180°; C9-C10-C12-O13 180°; C10-C12-O13-H23 0°; hydrogen bond O13-H···O11 1.99 Å,1.63
4,C1-O2-C3-O4 0°; O2-C3-C5-C6 0°; C8-C9-C10-O11 180°; C9-C10-C12-O13 -180°; C10-C12-O13-H23 0°; hydrogen bond O13-H···O11 1.99 Å,3.64

**CCO[C@@H]1CCC[C@@H]2CCCC[C@@H]2CC1**

conformer,shape,relative energy (kJ/mol)
1,C1-C2-O3-C4 176°; C2-O3-C4-C5 -84°; C7 on C8 equatorial; C14 on C13 axial,0.00
2,C1-C2-O3-C4 169°; C2-O3-C4-C5 -169°; C7 on C8 equatorial; C14 on C13 axial,1.65
3,C1-C2-O3-C4 85°; C2-O3-C4-C5 -148°; C7 on C8 equatorial; C14 on C13 axial,7.93
4,C1-C2-O3-C4 -84°; C2-O3-C4-C5 -82°; C7 on C8 equatorial; C14 on C13 axial,12.30
5,C1-C2-O3-C4 84°; C2-O3-C4-C5 -148°; C7 on C8 equatorial; C14 on C13 axial,14.32

**N#Cc1ccc(CC(=O)C(=O)CCF)cc1**

conformer,shape,relative energy (kJ/mol)
1,C5-C6-C7-C8 82°; C6-C7-C8-O9 -105°; C7-C8-C10-O11 26°; C8-C10-C12-C13 61°; C10-C12-C13-F14 56°,0.00
2,C5-C6-C7-C8 -98°; C6-C7-C8-O9 -97°; C7-C8-C10-O11 6°; C8-C10-C12-C13 -162°; C10-C12-C13-F14 70°,0.30
3,C5-C6-C7-C8 -101°; C6-C7-C8-O9 -101°; C7-C8-C10-O11 12°; C8-C10-C12-C13 -178°; C10-C12-C13-F14 179°,0.72
4,C5-C6-C7-C8 -74°; C6-C7-C8-O9 99°; C7-C8-C10-O11 -9°; C8-C10-C12-C13 178°; C10-C12-C13-F14 -180°,0.76
5,C5-C6-C7-C8 95°; C6-C7-C8-O9 98°; C7-C8-C10-O11 -10°; C8-C10-C12-C13 -180°; C10-C12-C13-F14 180°,0.79